# Electron affinities of radicals (calculated, gas phase, 298.15 K, ±0.5 kcal/mol)

radical                      anion                         electron affinity (kcal/mol)
NC(=O)[C]1CCC(C(F)(F)F)CC1   NC(=O)[C-]1CCC(C(F)(F)F)CC1   38.2
CC(=O)S[CH]C#N               CC(=O)S[CH-]C#N               48.9
[CH2]C(=O)SCC#N              [CH2-]C(=O)SCC#N              62.6
[NH]C(=O)C1CCC(C(F)(F)F)CC1  [NH-]C(=O)C1CCC(C(F)(F)F)CC1  72.1